## Heats of reaction (calculated, gas phase, 298.15 K, machine-learned potential, ±0.6 kcal/mol)

| reaction | type | ΔH (kcal/mol) | ΔG (kcal/mol) | log10 K |
| --- | --- | --- | --- | --- |
| C=CSC(C=C)C(=C)C + bromine (BrBr) -> C=CSC(C(=C)C)C(Br)CBr | addition of bromine to the C=C bond | -28.4 | -16.5 | 12.1 |
| C=CSC(C=C)C(=C)C + 1,3-butadiene (C=CC=C) -> C=CSC(C=C)C1(C)CC=CCC1 | Diels-Alder reaction with 1,3-butadiene | -38.2 | -22.8 | 16.7 |
| C=CSC(C=C)C(=C)C + hydrogen chloride (Cl) -> C=CC(SC(C)Cl)C(=C)C | addition of hydrogen chloride to the C=C bond | -17.0 | -6.4 | 4.7 |
| C=CSC(C=C)C(=C)C + 1,3-butadiene (C=CC=C) -> C=CSC(C(=C)C)C1CC=CCC1 | Diels-Alder reaction with 1,3-butadiene | -40.9 | -26.3 | 19.2 |
| C=CSC(C=C)C(=C)C + water (O) -> C=CSC(C=C)C(C)(C)O | addition of water to the C=C bond | -14.2 | -2.7 | 2.0 |
| C=CSC(C=C)C(=C)C + hydrogen peroxide (OO) -> C=CC(C(=C)C)S(=O)C=C + water (O) | oxidation of the sulfur atom with hydrogen peroxide | -50.3 | -48.7 | 35.7 |
| C=CSC(C=C)C(=C)C + water (O) -> C=CSC(C=C)C(C)CO | addition of water to the C=C bond | -7.0 | 3.8 | -2.7 |
| C=CSC(C=C)C(=C)C + chlorine (ClCl) -> C=CSC(Cl)(C=C)C(=C)C + hydrogen chloride (Cl) | chlorination of a saturated carbon | -27.6 | -26.8 | 19.7 |